Isomers, computed (isolated molecules, 298.15 K, from a machine-learned potential, ±1.1 kJ/mol)

**C12H13NO3**

| isomer | ΔH relative to the lowest isomer listed (kJ/mol) |
| --- | --- |
| COc1ccc(/C=C\C=N/OC(C)=O)cc1 | 14 |
| COc1ccc(/C=C\C=N\OC(C)=O)cc1 | 12 |
| COc1ccc(/C=C/C=N\OC(C)=O)cc1 | 1 |
| COc1ccc(/C=C/C=N/OC(C)=O)cc1 | 0 |

**C9H9NO2S**

| isomer | ΔH relative to the lowest isomer listed (kJ/mol) |
| --- | --- |
| O=C1N[C@H]([C@H]2CO2)[C@H]1c1cccs1 | 2 |
| O=C1N[C@H]([C@@H]2CO2)[C@H]1c1cccs1 | 1 |
| O=C1N[C@H]([C@@H]2CO2)[C@@H]1c1cccs1 | 1 |
| O=C1N[C@H]([C@H]2CO2)[C@@H]1c1cccs1 | 0 |

**C15H25N5O2**

| isomer | ΔH relative to the lowest isomer listed (kJ/mol) |
| --- | --- |
| COC(=O)[C@H](Cc1c[nH]cn1)[C@@H](C)N1CNC[C@@H]2CCN[C@H]21 | 19 |
| COC(=O)[C@H](Cc1c[nH]cn1)[C@@H](C)N1CNC[C@H]2CCN[C@@H]21 | 17 |
| COC(=O)[C@H](Cc1c[nH]cn1)[C@H](C)N1CNC[C@H]2CCN[C@@H]21 | 14 |
| COC(=O)[C@H](Cc1c[nH]cn1)[C@H](C)N1CNC[C@H]2CCN[C@H]21 | 0 |